## Conformers, calculated (gas phase, atoms numbered as in the SMILES, hydrogens last, ±0.4 kJ/mol)

### CC(C)(C)c1cc(C(N)=O)ccn1

conformer,shape,energy above the lowest (kJ/mol)
1,C1-C2-C5-C6 0°; C6-C7-C8-N9 160°; C7-C8-N9-H24 -173°,0.0
2,C1-C2-C5-C6 -1°; C6-C7-C8-N9 21°; C7-C8-N9-H24 172°,0.4
3,C1-C2-C5-C6 -180°; C6-C7-C8-N9 160°; C7-C8-N9-H24 -19°,3.4
4,C1-C2-C5-C6 178°; C6-C7-C8-N9 -21°; C7-C8-N9-H24 -20°,4.1

### COC(=O)C[C@H](C=O)c1ccc(C)cc1

conformer,shape,energy above the lowest (kJ/mol)
1,C1-O2-C3-O4 1°; O2-C3-C5-C6 166°; C3-C5-C6-C7 -66°; C5-C6-C7-O8 -11°; C5-C6-C9-C10 -111°,0.0
2,C1-O2-C3-O4 1°; O2-C3-C5-C6 -153°; C3-C5-C6-C7 -166°; C5-C6-C7-O8 1°; C5-C6-C9-C10 75°,0.7
3,C1-O2-C3-O4 1°; O2-C3-C5-C6 -150°; C3-C5-C6-C7 -168°; C5-C6-C7-O8 0°; C5-C6-C9-C10 -105°,0.7
4,C1-O2-C3-O4 0°; O2-C3-C5-C6 -151°; C3-C5-C6-C7 -165°; C5-C6-C7-O8 2°; C5-C6-C9-C10 -103°,0.8

### C#CC[C@H](C[S@](C)=O)OC(C)=O

conformer,shape,energy above the lowest (kJ/mol)
1,C2-C3-C4-C5 58°; C3-C4-C5-S6 84°; C4-C5-S6-C7 76°; C3-C4-O9-C10 -160°; C4-O9-C10-C11 -180°,0.0
2,C2-C3-C4-C5 -65°; C3-C4-C5-S6 -79°; C4-C5-S6-C7 175°; C3-C4-O9-C10 -166°; C4-O9-C10-C11 -179°,0.4
3,C2-C3-C4-C5 -65°; C3-C4-C5-S6 -179°; C4-C5-S6-C7 -72°; C3-C4-O9-C10 -141°; C4-O9-C10-C11 -177°,2.0
4,C2-C3-C4-C5 54°; C3-C4-C5-S6 63°; C4-C5-S6-C7 175°; C3-C4-O9-C10 -78°; C4-O9-C10-C11 -180°,2.1
5,C2-C3-C4-C5 -174°; C3-C4-C5-S6 -73°; C4-C5-S6-C7 178°; C3-C4-O9-C10 -161°; C4-O9-C10-C11 179°,3.2